**Computed geometry (isolated molecules, Å, at the energy minimum)**

24
C8H7N3O5S
H 3.7946 -1.5942 -1.9880
N -3.0310 -1.5403 1.2059
H 1.8604 2.6032 1.4588
O -2.7547 -2.5858 1.7580
C -0.9548 -0.7897 0.1899
C 2.8510 -1.0751 -1.9535
O -4.0778 -1.2764 0.6334
S 0.7463 0.1914 -2.5373
H -3.4318 1.1919 1.6826
O -2.4485 1.5107 -0.0494
H 2.6527 1.1161 0.8730
H 1.8038 2.1525 -0.2653
C 1.7976 1.7791 0.7575
C 1.0887 -0.3029 -0.9258
H 2.5310 -0.5195 -4.0578
N 0.2031 0.0056 0.1371
O -1.1269 -1.6767 -0.6019
C -1.9950 -0.4551 1.2448
C 0.5280 1.0345 1.0454
C -2.6910 0.8725 0.9379
H -1.5805 -0.4588 2.2468
C 2.2178 -0.5253 -3.0283
O -0.1844 1.2872 1.9887
N 2.2014 -0.9452 -0.7525
SMILES: CC(=O)N(C(=O)[C@@H](C=O)[N+](=O)[O-])c1nccs1

33
C15H18
C -1.5348 -3.0955 0.9029
C 1.6920 0.3108 -1.6686
H 1.7347 3.7070 2.5256
C 1.6810 1.2575 -0.4871
C 0.1702 0.6341 -3.5977
H 2.4200 0.6640 -2.4015
H -1.8157 -3.9675 0.3163
H 0.9648 1.1257 -4.1414
C 2.4453 0.9780 0.6445
C -2.4278 -2.6822 2.0914
C 0.9349 2.4348 -0.5153
C 0.9544 3.3123 0.5628
H -1.2993 -0.8103 2.2139
H 3.0672 1.6208 2.5947
C 0.3603 0.1628 -2.3555
H 0.3678 4.2199 0.5261
C -2.1734 -1.2112 1.7000
H 2.0379 -0.6679 -1.3287
H -0.4924 -3.1911 1.2089
H -2.6687 -1.7268 -0.3613
H -3.4661 -2.9630 1.9217
H -1.6712 -0.5750 -2.1938
H 0.3278 2.6578 -1.3828
H -2.9920 -0.4999 1.7821
C -0.7331 -0.5037 -1.6512
C -0.6625 -1.0213 -0.4170
H 0.2629 -0.9432 0.1467
C -1.7845 -1.6974 0.2783
C 1.7220 3.0257 1.6868
H -2.1313 -3.0036 3.0867
H -0.7861 0.5294 -4.0924
C 2.4695 1.8543 1.7247
H 3.0261 0.0644 0.6803
SMILES: C=C(/C=C/C1CCC1)Cc1ccccc1

45
C16H22F3N3O
F 2.8670 -1.5616 0.1206
N 2.4230 1.4850 0.8633
C -1.1578 0.1847 -2.3725
H -0.2645 1.7429 0.5762
H -1.6431 -3.0969 -2.1690
F 2.8499 -1.6586 2.2713
H -2.6373 -2.8854 -4.2661
C -0.3373 -1.4765 -0.6515
C -2.5915 -2.0122 -3.6157
F 1.4503 -2.8258 1.1363
H -0.5005 2.1288 -1.7179
H -3.0903 -0.5865 -5.1500
H -3.1550 0.6150 -3.0077
H -1.3630 -0.8973 -4.9617
N -1.5206 -2.2139 -2.6486
C 2.4265 2.2169 3.5123
H -0.1689 0.0936 -2.8339
H 0.6065 1.5478 5.4988
C -1.1472 1.3304 -1.3503
H 0.3313 -0.7868 1.9898
C 1.0775 0.5800 5.3245
H -2.1521 1.7517 -1.2710
H -2.3980 -1.0180 -1.1359
H -0.7747 -2.0502 0.1697
C -2.1806 0.4358 -3.4761
H -3.5752 -1.9033 -3.1306
C -2.2990 -0.7556 -4.4180
C 3.0780 2.9307 2.5060
C 2.0641 -1.6356 1.1823
C 0.3635 -0.2280 -0.0962
C 1.0673 -0.4849 1.2428
C -0.6710 0.8867 0.0383
H -1.5127 0.5094 0.6278
H 3.6261 3.8326 2.7415
H 0.5060 -0.1995 5.8145
H -1.9222 1.3449 -4.0236
H 2.0962 0.5886 5.7124
H 0.3861 -2.1245 -1.1476
O 1.0701 0.2560 3.9412
C 1.7545 1.0776 3.1260
N 3.0841 2.5887 1.2266
H 2.4617 2.5596 4.5343
C 1.7818 0.7475 1.7548
H 1.1278 0.1039 -0.7998
C -1.4366 -1.1373 -1.6680
SMILES: COc1ccnnc1[C@@H]([C@@H]1CC[C@@H]2CCCN[C@H]2C1)C(F)(F)F

45
C16H22F3N3O
H -0.5637 0.3466 -0.0818
H -2.9520 -3.4604 -3.2709
C 0.9569 2.5092 0.3525
F 1.8716 -2.6611 -0.3118
H 0.5632 -1.2372 1.4624
C 1.4526 2.1044 1.7395
C -0.6926 -1.8690 -1.3097
C 0.4933 0.1128 -0.2261
H 2.2551 1.2270 -0.7972
H 1.4701 3.4218 0.0401
H 0.5367 -0.4647 -2.2944
H 1.5487 4.1454 2.4481
N -0.5945 0.9709 2.4228
H -2.4214 -1.9273 -4.9191
H -0.8745 3.6520 2.3314
C 1.1852 3.1765 2.7975
C -2.8252 -3.4331 -1.1240
C 0.8321 0.7748 2.1789
C 1.7772 -1.8310 -1.3521
C -0.8255 1.8847 3.5342
H -1.0275 0.0744 2.6070
N -1.1614 -2.2291 -0.1249
H 1.7559 2.9284 3.6975
N -2.2348 -3.0168 -0.0138
C -0.2938 3.2614 3.1683
O -0.7728 -1.8240 -3.6610
H 2.5349 1.9463 1.6734
F 2.8902 -1.0849 -1.3684
C 1.0422 -0.3148 1.1358
H -3.6851 -4.0715 -0.9745
H 1.3421 0.4625 3.1064
C -1.3834 -2.2571 -4.8680
H 2.1148 -0.5088 1.0597
H 0.7947 1.7141 -1.6464
H -0.8136 -1.7986 -5.6677
H -0.1097 2.7354 0.3977
C -2.4129 -3.0933 -2.4118
C 0.5248 -0.9700 -1.3272
H -0.4297 3.9457 4.0073
C -1.3068 -2.2767 -2.5142
F 1.8089 -2.5958 -2.4561
H -1.8954 1.9278 3.7366
C 1.1835 1.4029 -0.6733
H -0.3237 1.5426 4.4543
H -1.3349 -3.3424 -4.9570
SMILES: COc1ccnnc1[C@@H]([C@@H]1CC[C@H]2CCCN[C@H]2C1)C(F)(F)F

23
C10H10N2O
H -1.0328 -1.8618 3.4150
O 0.6894 1.2896 -2.3343
H 1.1511 -2.9439 3.8452
H -1.1121 3.2418 -2.7076
C 0.6665 -0.7086 0.7149
H -1.6325 1.8361 -3.6000
N -0.7557 0.7489 -0.7365
C 1.3396 0.4758 -1.4460
H 2.7231 -1.1754 0.2824
C -0.5624 1.4005 -1.8317
C 1.8971 -1.3221 0.9655
H -2.7611 2.7053 -1.0490
C 2.0702 -2.1213 2.0860
C -0.2102 -1.7123 2.7301
C -1.5366 2.2438 -2.5930
H -3.2452 1.4199 -1.8879
C 0.4715 0.1357 -0.4636
C 1.0158 -2.3202 2.9732
N -2.8496 2.3453 -1.9903
H -1.3350 -0.4334 1.4116
H 3.0271 -2.5898 2.2676
C -0.3861 -0.9103 1.6083
H 2.3678 0.2566 -1.6599
SMILES: NCc1nc(-c2ccccc2)co1

25
C9H12N2O2
H 1.9676 0.8544 0.0701
H 2.1244 -1.0444 -1.2995
C 1.3259 0.0565 0.4386
H -4.6352 2.0401 -1.1616
O -0.2561 1.1091 -0.9216
C -2.9702 2.3332 -2.6233
C 1.5688 -1.8649 1.9013
O -0.9830 0.3594 1.0875
C -0.0936 0.5185 0.2897
C -3.6099 1.9769 -1.4730
C 1.6631 -0.3405 1.8849
N -1.6216 2.0445 -2.5447
C 2.1524 -2.2502 0.5456
H 1.0035 0.1401 2.6034
N -2.6298 1.4520 -0.6556
C -1.4792 1.5257 -1.3620
H 2.0943 -2.3133 2.7425
H 0.5213 -2.1682 1.9555
C 1.5237 -1.2365 -0.4144
H 0.5565 -1.6072 -0.7571
H -3.3903 2.7788 -3.5062
H 2.6870 -0.0363 2.1044
H 3.2368 -2.1254 0.5663
H 1.9410 -3.2778 0.2557
H -2.6973 1.0755 0.2734
SMILES: O=C(Oc1ncc[nH]1)C1CCCC1